Isomers, calculated (isolated molecules, 298.15 K)

C15H17N3O3S (±1.3 kJ/mol):

{"isomer": "Cc1cnnc([C@H](CO/C=C/c2ccccc2)S(N)(=O)=O)c1", "delta_h_relative_to_the_lowest_isomer_listed_kj_per_mol": 12}
{"isomer": "Cc1cnnc([C@H](CO/C=C\\c2ccccc2)S(N)(=O)=O)c1", "delta_h_relative_to_the_lowest_isomer_listed_kj_per_mol": 0}

C11H17NO2S (±3 kJ/mol):

{"isomer": "CC(C)c1cc([N+](=O)[O-])c(C(C)(C)C)s1", "delta_h_relative_to_the_lowest_isomer_listed_kj_per_mol": 256}
{"isomer": "CO[C@H]1C[C@H](C#CSC)C[C@@H]1NC(C)=O", "delta_h_relative_to_the_lowest_isomer_listed_kj_per_mol": 170}
{"isomer": "c1nscc1OC[C@H]1CCCCOCC1", "delta_h_relative_to_the_lowest_isomer_listed_kj_per_mol": 139}
{"isomer": "C#C[C@H]1CC[C@@H]2[C@H](CC[C@H]2S(N)(=O)=O)C1", "delta_h_relative_to_the_lowest_isomer_listed_kj_per_mol": 134}
{"isomer": "CCc1cc(N(C)C)cc(S(C)(=O)=O)c1", "delta_h_relative_to_the_lowest_isomer_listed_kj_per_mol": 65}
{"isomer": "CCC(C)(C)c1cncc(S(C)(=O)=O)c1", "delta_h_relative_to_the_lowest_isomer_listed_kj_per_mol": 42}
{"isomer": "CCCNS(=O)(=O)c1cccc(CC)c1", "delta_h_relative_to_the_lowest_isomer_listed_kj_per_mol": 22}
{"isomer": "CNS(=O)(=O)c1cccc(C(C)(C)C)c1", "delta_h_relative_to_the_lowest_isomer_listed_kj_per_mol": 20}
{"isomer": "CCNS(=O)(=O)c1cccc(C(C)C)c1", "delta_h_relative_to_the_lowest_isomer_listed_kj_per_mol": 17}
{"isomer": "CC(C)(C)CNS(=O)(=O)c1ccccc1", "delta_h_relative_to_the_lowest_isomer_listed_kj_per_mol": 15}
{"isomer": "Cc1cccc(S(=O)(=O)NCC(C)C)c1", "delta_h_relative_to_the_lowest_isomer_listed_kj_per_mol": 14}
{"isomer": "CC(C)(C)c1cc(N)cc(S(C)(=O)=O)c1", "delta_h_relative_to_the_lowest_isomer_listed_kj_per_mol": 0}

C19H32O3 (±1.3 kJ/mol):

{"isomer": "C[C@H]1C[C@](C=O)(OC[C@@H]2CCCCO2)C[C@@H]2CCCCC[C@@H]21", "delta_h_relative_to_the_lowest_isomer_listed_kj_per_mol": 18}
{"isomer": "C[C@H]1C[C@@](C=O)(OC[C@H]2CCCCO2)C[C@@H]2CCCCC[C@H]21", "delta_h_relative_to_the_lowest_isomer_listed_kj_per_mol": 18}
{"isomer": "C[C@H]1C[C@](C=O)(OC[C@H]2CCCCO2)C[C@H]2CCCCC[C@@H]21", "delta_h_relative_to_the_lowest_isomer_listed_kj_per_mol": 14}
{"isomer": "C[C@H]1C[C@@](C=O)(OC[C@H]2CCCCO2)C[C@H]2CCCCC[C@@H]21", "delta_h_relative_to_the_lowest_isomer_listed_kj_per_mol": 0}

C4H7BrO2 (±0.7 kJ/mol):

{"isomer": "OC/C=C\\OCBr", "delta_h_relative_to_the_lowest_isomer_listed_kj_per_mol": 5}
{"isomer": "OC/C=C/OCBr", "delta_h_relative_to_the_lowest_isomer_listed_kj_per_mol": 0}

C10H22OSSi (±1 kJ/mol):

{"isomer": "C[S@](=O)[C@@H]1CC[C@H]([Si](C)(C)C)CC1", "delta_h_relative_to_the_lowest_isomer_listed_kj_per_mol": 4}
{"isomer": "C[S@](=O)[C@@H]1CC[C@@H]([Si](C)(C)C)CC1", "delta_h_relative_to_the_lowest_isomer_listed_kj_per_mol": 0}

C9H18OS (±0.9 kJ/mol):

{"isomer": "CS[C@H]1C[C@H](C(C)(C)C)CO1", "delta_h_relative_to_the_lowest_isomer_listed_kj_per_mol": 0}
{"isomer": "CS[C@H]1C[C@@H](C(C)(C)C)CO1", "delta_h_relative_to_the_lowest_isomer_listed_kj_per_mol": 0}

C11H13NO4 (±3 kJ/mol):

{"isomer": "CC(=O)C[C@H](O)Cc1ccc([N+](=O)[O-])cc1", "delta_h_relative_to_the_lowest_isomer_listed_kj_per_mol": 316}
{"isomer": "COC(=O)CN(C=O)COc1ccccc1", "delta_h_relative_to_the_lowest_isomer_listed_kj_per_mol": 92}
{"isomer": "CC(=O)CN[C@H](Oc1ccccc1)C(=O)O", "delta_h_relative_to_the_lowest_isomer_listed_kj_per_mol": 90}
{"isomer": "COCNC(=O)c1cccc(OC(C)=O)c1", "delta_h_relative_to_the_lowest_isomer_listed_kj_per_mol": 58}
{"isomer": "COC(=O)CC(=O)Nc1cccc(CO)c1", "delta_h_relative_to_the_lowest_isomer_listed_kj_per_mol": 27}
{"isomer": "NC(=O)[C@H](O)C(=O)OCCc1ccccc1", "delta_h_relative_to_the_lowest_isomer_listed_kj_per_mol": 0}

C5H8FNO2S (±0.8 kJ/mol):

{"isomer": "C[S@](=O)C[C@](O)(C#N)CF", "delta_h_relative_to_the_lowest_isomer_listed_kj_per_mol": 2}
{"isomer": "C[S@](=O)C[C@@](O)(C#N)CF", "delta_h_relative_to_the_lowest_isomer_listed_kj_per_mol": 0}